Bonds broken and formed (computed, gas phase, 298.15 K, bond dissociation enthalpies in kcal/mol, machine-learned potential, ±0.5 kcal/mol)

C#CC(=O)C1CC1 + ClCl -> ClC1CC1 + C#CC(=O)Cl; broken C-C in C#CC(=O)C1CC1 95.4, Cl-Cl in ClCl 57.8; formed C-Cl in ClC1CC1 91.7, C-Cl in C#CC(=O)Cl 79.6; ΔH 153.2 - 171.3 = -18.1 kcal/mol

CSC(=O)CCC#N + Cl -> CCl + N#CCCC(=O)S; broken C-S in CSC(=O)CCC#N 78.3, Cl-H in Cl 103.0; formed C-Cl in CCl 83.6, S-H in N#CCCC(=O)S 89.1; ΔH 181.3 - 172.7 = 8.6 kcal/mol